Reaction energies, calculated (isolated molecules, 298.15 K, ±0.03 eV)

reaction: type; ΔH (eV); Gibbs energy of reaction (eV); log10 K
- CC(=S)OCCC#N + ClCl ⇌ N#CCCOC(=S)CCl + Cl: chlorination of a saturated carbon; -1.029; -0.995; 16.8
- CC(=S)OCCC(=O)O + CN ⇌ CNC(=O)CCOC(C)=S + O: condensation of the acid with methylamine; -0.282; -0.249; 4.2